**Bonds broken and formed, calculated (gas phase, 298.15 K, bond dissociation enthalpies in kJ/mol, from a machine-learned potential, ±2 kJ/mol)**

ClC=CC=Cc1ccc(Cl)cc1 + ClCl -> Clc1ccc(Cl)cc1 + ClC=CC=CCl; broken C-C in ClC=CC=Cc1ccc(Cl)cc1 500, Cl-Cl in ClCl 242; formed C-Cl in Clc1ccc(Cl)cc1 406, C-Cl in ClC=CC=CCl 404; ΔH 742 - 810 = -68 kJ/mol